Bond dissociation enthalpy by substituent (computed, isolated molecules, 298.15 K, ±0.5 kcal/mol)

{"substituent": "ethynyl", "molecule": "C#CC(=S)CC(=O)OC", "product": "C#C[C]=S + [CH2]C(=O)OC", "bond_dissociation_enthalpy_kcal_per_mol": 71.5}
{"substituent": "mercapto", "molecule": "COC(=O)CC(=S)S", "product": "[CH2]C(=O)OC + S=[C]S", "bond_dissociation_enthalpy_kcal_per_mol": 74.6}
{"substituent": "formyl", "molecule": "COC(=O)CC(=S)C=O", "product": "[CH2]C(=O)OC + O=C[C]=S", "bond_dissociation_enthalpy_kcal_per_mol": 77.0}
{"substituent": "methoxycarbonyl", "molecule": "COC(=O)CC(=S)C(=O)OC", "product": "[CH2]C(=O)OC + COC(=O)[C]=S", "bond_dissociation_enthalpy_kcal_per_mol": 78.4}
{"substituent": "cyclobutyl", "molecule": "COC(=O)CC(=S)C1CCC1", "product": "[CH2]C(=O)OC + S=[C]C1CCC1", "bond_dissociation_enthalpy_kcal_per_mol": 78.6}
{"substituent": "H", "molecule": "COC(=O)CC=S", "product": "[CH2]C(=O)OC + [CH]=S", "bond_dissociation_enthalpy_kcal_per_mol": 79.8}